# Bonds broken and formed, computed (gas phase, 298.15 K, bond dissociation enthalpies in kcal/mol, ±0.6 kcal/mol)

Cc1cccc(NCC(F)(F)F)c1 + methane (C) → CCC(F)(F)F + Cc1cccc(N)c1; broken C-N in Cc1cccc(NCC(F)(F)F)c1 73.4, C-H in methane (C) 104.7; formed C-C in CCC(F)(F)F 93.9, N-H in Cc1cccc(N)c1 90.5; ΔH 178.1 - 184.4 = -6.3 kcal/mol

Cc1cccc(NCC2CC2)c1 + chlorine (ClCl) → Cc1cccc(NCC2(Cl)CC2)c1 + hydrogen chloride (Cl); broken C-H in Cc1cccc(NCC2CC2)c1 107.2, Cl-Cl in chlorine (ClCl) 57.8; formed C-Cl in Cc1cccc(NCC2(Cl)CC2)c1 91.9, H-Cl in hydrogen chloride (Cl) 103.0; ΔH 165.0 - 194.9 = -29.9 kcal/mol